Relaxed molecules, calculated positions (Å). Atoms in no particular order

27
C12H14O
H 2.901 1.136 -1.660
H -3.584 0.631 1.223
C -3.279 -0.775 -0.466
C 0.428 -0.005 0.380
H -1.500 -0.020 1.418
H 5.206 0.093 1.137
H -3.670 1.287 -1.176
C -4.165 0.369 -0.897
C 1.060 0.558 -0.737
O -1.351 -0.988 -1.771
H 0.462 0.926 -1.562
C -4.096 -0.036 0.548
C -1.029 -0.183 0.458
C 3.245 0.293 0.282
H 3.215 -0.553 2.251
H -4.941 -0.554 0.973
H 5.154 -0.123 -0.612
C -1.814 -0.615 -0.543
H 0.772 -0.813 2.336
H -3.623 -1.760 -0.749
C 4.738 0.446 0.219
H 5.020 1.489 0.075
C 2.616 -0.242 1.405
C 2.441 0.696 -0.784
H -5.054 0.130 -1.459
C 1.235 -0.389 1.454
H -0.388 -1.001 -1.745

Bonds of each atom but hydrogen, with their lengths:
C3: C8 1.510, C12 1.497, C18 1.476, H20 1.081
C4: C9 1.401, C13 1.470, C26 1.397
C8: C3 1.510, H7 1.080, C12 1.502, H25 1.079
C9: C4 1.401, H11 1.083, C24 1.389
O10: C18 1.364, H27 0.963
C12: H2 1.078, C3 1.497, C8 1.502, H16 1.078
C13: C4 1.470, H5 1.082, C18 1.343
C14: C21 1.502, C23 1.394, C24 1.395
C18: C3 1.476, O10 1.364, C13 1.343
C21: H6 1.089, C14 1.502, H17 1.090, H22 1.090
C23: C14 1.394, H15 1.082, C26 1.390
C24: H1 1.083, C9 1.389, C14 1.395
C26: C4 1.397, H19 1.083, C23 1.390

Double bond: C13=C18
Aromatic bonds: C4:C9, C4:C26, C9:C24, C14:C23, C14:C24, C23:C26

C13=C18 Z: C4 and O10 on the same side

SMILES: Cc1ccc(/C=C(\O)C2CC2)cc1

Atoms in the order of the SMILES: C21, C14, C24, C9, C4, C13, C18, O10, C3, C8, C12, C26, C23

30
C14H13NO2
H 1.548 1.871 -2.583
C 0.574 -3.040 2.476
C -0.828 0.153 -0.877
C -0.659 -1.896 0.584
H 1.613 -3.868 4.165
H -1.807 4.632 -2.869
H 1.953 -1.603 -0.106
H -0.530 -2.880 0.128
N 1.067 -1.924 4.547
H -0.691 4.633 -4.264
H -1.732 -1.716 0.656
H -1.895 0.189 -0.700
C 1.901 0.125 -1.373
C -0.257 1.127 -1.697
H 2.965 0.109 -1.561
H 0.421 0.021 4.700
C 1.111 1.115 -1.948
O -0.512 3.021 -3.069
H -0.582 0.124 2.441
C 0.455 -0.843 4.050
C -0.045 -0.839 -0.303
C -1.161 2.156 -2.275
C -1.348 4.029 -3.648
H -2.128 3.572 -4.250
C -0.112 -0.788 2.786
O -2.347 2.216 -2.063
H 0.646 -3.946 1.888
C 1.116 -2.997 3.756
C 1.329 -0.842 -0.558
C -0.060 -1.913 1.965

Bonds of each atom but hydrogen, with their lengths:
C2: H27 1.082, C28 1.391, C30 1.390
C3: H12 1.082, C14 1.395, C21 1.388
C4: H8 1.092, H11 1.090, C21 1.510, C30 1.505
N9: C20 1.338, C28 1.334
C13: H15 1.081, C17 1.391, C29 1.388
C14: C3 1.395, C17 1.391, C22 1.487
C17: H1 1.080, C13 1.391, C14 1.391
O18: C22 1.342, C23 1.432
C20: N9 1.338, H16 1.082, C25 1.386
C21: C3 1.388, C4 1.510, C29 1.397
C22: C14 1.487, O18 1.342, O26 1.206
C23: H6 1.087, H10 1.084, O18 1.432, H24 1.086
C25: H19 1.082, C20 1.386, C30 1.394
O26: C22 1.206
C28: C2 1.391, H5 1.083, N9 1.334
C29: H7 1.083, C13 1.388, C21 1.397
C30: C2 1.390, C4 1.505, C25 1.394

Double bond: C22=O26
Aromatic bonds: C2:C28, C2:C30, C3:C14, C3:C21, N9:C20, N9:C28, C13:C17, C13:C29, C14:C17, C20:C25, C21:C29, C25:C30

SMILES: COC(=O)c1cccc(Cc2ccncc2)c1

Atoms in the order of the SMILES: C23, O18, C22, O26, C14, C17, C13, C29, C21, C4, C30, C25, C20, N9, C28, C2, C3